## Computed conformers (isolated molecules, atoms numbered as in the SMILES, hydrogens last, ±0.1 kcal/mol)

### CN(C)[C@@H]1CCC[C@H]([C@@H](O)c2ccccc2S[C@@H]2CCCS2)C1

conformer: shape | energy above the lowest (kcal/mol)
- 1: C1-N2-C4-C5 55°; C7-C8-C9-O10 -58°; C8-C9-O10-H39 -74°; C8-C9-C11-C12 -100°; C15-C16-S17-C18 -85°; N2 on C4 equatorial; C9 on C8 equatorial | 0.00
- 2: C1-N2-C4-C5 -59°; C7-C8-C9-O10 -59°; C8-C9-O10-H39 -57°; C8-C9-C11-C12 -100°; C15-C16-S17-C18 -91°; N2 on C4 equatorial; C9 on C8 equatorial | 0.16
- 3: C1-N2-C4-C5 55°; C7-C8-C9-O10 -66°; C8-C9-O10-H39 71°; C8-C9-C11-C12 83°; C15-C16-S17-C18 92°; N2 on C4 equatorial; C9 on C8 equatorial | 0.98
- 4: C1-N2-C4-C5 -58°; C7-C8-C9-O10 54°; C8-C9-O10-H39 67°; C8-C9-C11-C12 109°; C15-C16-S17-C18 52°; N2 on C4 equatorial; C9 on C8 equatorial | 0.99
- 5: C1-N2-C4-C5 55°; C7-C8-C9-O10 66°; C8-C9-O10-H39 -178°; C8-C9-C11-C12 112°; C15-C16-S17-C18 -55°; N2 on C4 equatorial; C9 on C8 equatorial | 1.41

### CN(C)[C@@H]1CCC[C@@H]([C@@H](O)c2cnnc3cncnc23)C1

- 1: C1-N2-C4-C5 -61°; C7-C8-C9-O10 178°; C8-C9-O10-H37 68°; C8-C9-C11-C12 102°; N2 on C4 axial; C9 on C8 equatorial; hydrogen bond O10-H···N19 2.06 Å | 0.00
- 2: C1-N2-C4-C5 -61°; C7-C8-C9-O10 67°; C8-C9-O10-H37 -60°; C8-C9-C11-C12 -107°; N2 on C4 axial; C9 on C8 equatorial | 1.02
- 3: C1-N2-C4-C5 54°; C7-C8-C9-O10 178°; C8-C9-O10-H37 65°; C8-C9-C11-C12 105°; N2 on C4 equatorial; C9 on C8 axial; hydrogen bond O10-H···N19 2.10 Å | 2.52
- 4: C1-N2-C4-C5 -55°; C7-C8-C9-O10 180°; C8-C9-O10-H37 -172°; C8-C9-C11-C12 -76°; N2 on C4 equatorial; C9 on C8 axial | 3.55
- 5: C1-N2-C4-C5 55°; C7-C8-C9-O10 -177°; C8-C9-O10-H37 -172°; C8-C9-C11-C12 -74°; N2 on C4 equatorial; C9 on C8 axial | 3.81

### CN(C)[C@@H]1CCC[C@H]([C@H](O)c2cnnc3cncnc23)C1

- 1: C1-N2-C4-C5 55°; C7-C8-C9-O10 -180°; C8-C9-O10-H37 -67°; C8-C9-C11-C12 -103°; N2 on C4 equatorial; C9 on C8 equatorial; hydrogen bond O10-H···N19 2.10 Å | 0.00
- 2: C1-N2-C4-C5 -180°; C7-C8-C9-O10 66°; C8-C9-O10-H37 -81°; C8-C9-C11-C12 -90°; N2 on C4 equatorial; C9 on C8 equatorial; hydrogen bond O10-H···N19 1.98 Å | 0.60
- 3: C1-N2-C4-C5 71°; C7-C8-C9-O10 -64°; C8-C9-O10-H37 62°; C8-C9-C11-C12 107°; N2 on C4 equatorial; C9 on C8 equatorial | 0.89
- 4: C1-N2-C4-C5 73°; C7-C8-C9-O10 -68°; C8-C9-O10-H37 175°; C8-C9-C11-C12 -12°; N2 on C4 equatorial; C9 on C8 equatorial; hydrogen bond O10-H···N19 2.01 Å | 1.03
- 5: C1-N2-C4-C5 -70°; C7-C8-C9-O10 -68°; C8-C9-O10-H37 174°; C8-C9-C11-C12 -11°; N2 on C4 equatorial; C9 on C8 equatorial; hydrogen bond O10-H···N19 2.02 Å | 1.14

### CN(C)[C@@H]1CCC[C@@](/C=N/O)(NC(=O)Nc2nnno2)C1

- 1: C1-N2-C4-C5 176°; C7-C8-C9-N10 115°; C9-N10-O11-H36 -180°; C7-C8-N12-C13 64°; C8-N12-C13-O14 1°; hydrogen bond N12-H···N17 2.02 Å | 0.00
- 2: C1-N2-C4-C5 48°; C7-C8-C9-N10 116°; C9-N10-O11-H36 -180°; C7-C8-N12-C13 64°; C8-N12-C13-O14 0°; hydrogen bond N12-H···N17 2.02 Å | 0.23
- 3: C1-N2-C4-C5 63°; C7-C8-C9-N10 108°; C9-N10-O11-H36 -178°; C7-C8-N12-C13 176°; C8-N12-C13-O14 -13°; hydrogen bond N12-H···N17 1.97 Å | 0.41
- 4: C1-N2-C4-C5 71°; C7-C8-C9-N10 117°; C9-N10-O11-H36 -180°; C7-C8-N12-C13 68°; C8-N12-C13-O14 0° | 2.20
- 5: C1-N2-C4-C5 -71°; C7-C8-C9-N10 -92°; C9-N10-O11-H36 176°; C7-C8-N12-C13 -176°; C8-N12-C13-O14 10°; N2 on C4 equatorial; C9 on C8 equatorial; N12 on C8 axial | 2.97

### CN(C)[C@@H]1CCC[C@](/C=N\O)(NC(=O)Nc2nnno2)C1

- 1: C1-N2-C4-C5 71°; C7-C8-C9-N10 -176°; C9-N10-O11-H36 -180°; C7-C8-N12-C13 70°; C8-N12-C13-O14 -10°; N2 on C4 equatorial; C9 on C8 axial; N12 on C8 equatorial; hydrogen bond N12-H···N17 1.99 Å | 0.00
- 2: C1-N2-C4-C5 -169°; C7-C8-C9-N10 149°; C9-N10-O11-H36 43°; C7-C8-N12-C13 -180°; C8-N12-C13-O14 0°; N2 on C4 equatorial; C9 on C8 axial; N12 on C8 equatorial; hydrogen bond O11-H···O14 1.78 Å; hydrogen bond N12-H···N17 1.97 Å | 4.29
- 3: C1-N2-C4-C5 -161°; C7-C8-C9-N10 -66°; C9-N10-O11-H36 -180°; C7-C8-N12-C13 173°; C8-N12-C13-O14 11°; N2 on C4 equatorial; C9 on C8 axial; N12 on C8 equatorial | 6.15
- 4: C1-N2-C4-C5 -72°; C7-C8-C9-N10 -169°; C9-N10-O11-H36 -179°; C7-C8-N12-C13 -62°; C8-N12-C13-O14 9°; N2 on C4 equatorial; C9 on C8 axial; N12 on C8 equatorial; hydrogen bond N12-H···O11 2.00 Å | 6.68

### CN(C)[C@@H]1CCC[C@@H](CC2CC2)N[C@H]2COCC[C@@H]21

- 1: C1-N2-C4-C5 -66°; C7-C8-C9-C10 -66°; C8-C9-C10-C11 -148°; N13 on C14 equatorial; C4 on C19 equatorial | 0.00
- 2: C1-N2-C4-C5 -66°; C7-C8-C9-C10 59°; C8-C9-C10-C11 -164°; N13 on C14 equatorial; C4 on C19 equatorial | 0.89
- 3: C1-N2-C4-C5 -51°; C7-C8-C9-C10 -171°; C8-C9-C10-C11 150°; N13 on C14 equatorial; C4 on C19 equatorial | 1.43
- 4: C1-N2-C4-C5 -51°; C7-C8-C9-C10 66°; C8-C9-C10-C11 163°; N13 on C14 equatorial; C4 on C19 equatorial | 2.25